**Bond strengths, calculated (gas phase, 298.15 K, machine-learned potential, ±0.5 kcal/mol)**

**C=CCOCC=CC1CC1**

| bond | radicals formed | bond dissociation enthalpy (kcal/mol) |
| --- | --- | --- |
| C-C | [CH]=C + [CH2]OCC=CC1CC1 | 96.4 |
| C-O | [CH2]C=C + [O]CC=CC1CC1 | 70.4 |
| C-O | C=CC[O] + [CH2]C=CC1CC1 | 68.6 |
| C-C | [CH2]OCC=C + [CH]=CC1CC1 | 96.5 |
| C-C | [CH]=CCOCC=C + [CH]1CC1 | 110.0 |
| C-H | [CH]=CCOCC=CC1CC1 + [H] | 111.3 |
| C-H | C=[C]COCC=CC1CC1 + [H] | 107.7 |
| C-H | C=C[CH]OCC=CC1CC1 + [H] | 78.8 |
| C-H | C=CCO[CH]C=CC1CC1 + [H] | 80.0 |
| C-H | C=CCOC[C]=CC1CC1 + [H] | 109.5 |
| C-H | C=CCOCC=[C]C1CC1 + [H] | 106.8 |
| C-H | C=CCOCC=C[C]1CC1 + [H] | 94.3 |
| C-H | C=CCOCC=CC1[CH]C1 + [H] | 108.8 |

**C=CCOCC=CC1CCC1**

| bond | radicals formed | bond dissociation enthalpy (kcal/mol) |
| --- | --- | --- |
| C-C | [CH]=C + [CH2]OCC=CC1CCC1 | 97.0 |
| C-O | [CH2]C=C + [O]CC=CC1CCC1 | 70.3 |
| C-O | C=CC[O] + [CH2]C=CC1CCC1 | 70.2 |
| C-C | [CH2]OCC=C + [CH]=CC1CCC1 | 97.4 |
| C-C | [CH]=CCOCC=C + [CH]1CCC1 | 102.2 |
| C-H | [CH]=CCOCC=CC1CCC1 + [H] | 111.3 |
| C-H | C=[C]COCC=CC1CCC1 + [H] | 109.4 |
| C-H | C=C[CH]OCC=CC1CCC1 + [H] | 79.9 |
| C-H | C=CCO[CH]C=CC1CCC1 + [H] | 80.0 |
| C-H | C=CCOC[C]=CC1CCC1 + [H] | 109.7 |
| C-H | C=CCOCC=[C]C1CCC1 + [H] | 108.6 |
| C-H | C=CCOCC=C[C]1CCC1 + [H] | 84.6 |
| C-H | C=CCOCC=CC1[CH]CC1 + [H] | 100.6 |
| C-H | C=CCOCC=CC1C[CH]C1 + [H] | 100.3 |

**C=CCOCC=CC=O**

| bond | radicals formed | bond dissociation enthalpy (kcal/mol) |
| --- | --- | --- |
| C-C | [CH]=C + [CH2]OCC=CC=O | 97.5 |
| C-O | [CH2]C=C + [O]CC=CC=O | 71.5 |
| C-O | C=CC[O] + [CH2]C=CC=O | 68.6 |
| C-C | [CH2]OCC=C + [CH]=CC=O | 99.3 |
| C-C | [CH]=CCOCC=C + [CH]=O | 98.2 |
| C-H | [CH]=CCOCC=CC=O + [H] | 111.6 |
| C-H | C=[C]COCC=CC=O + [H] | 109.4 |
| C-H | C=C[CH]OCC=CC=O + [H] | 81.2 |
| C-H | C=CCO[CH]C=CC=O + [H] | 76.7 |
| C-H | C=CCOC[C]=CC=O + [H] | 110.4 |
| C-H | C=CCOCC=[C]C=O + [H] | 111.1 |
| C-H | C=CCOCC=C[C]=O + [H] | 90.2 |

**C=CCOCC=CCC**

| bond | radicals formed | bond dissociation enthalpy (kcal/mol) |
| --- | --- | --- |
| C-C | [CH]=C + [CH2]OCC=CCC | 96.6 |
| C-O | [CH2]C=C + CCC=CC[O] | 70.6 |
| C-O | C=CC[O] + [CH2]C=CCC | 70.9 |
| C-C | [CH2]OCC=C + [CH]=CCC | 97.8 |
| C-C | [CH]=CCOCC=C + [CH2]C | 100.6 |
| C-C | [CH2]C=CCOCC=C + [CH3] | 75.2 |
| C-H | [CH]=CCOCC=CCC + [H] | 110.9 |
| C-H | C=[C]COCC=CCC + [H] | 109.1 |
| C-H | C=C[CH]OCC=CCC + [H] | 80.5 |
| C-H | C=CCO[CH]C=CCC + [H] | 81.1 |
| C-H | C=CCOC[C]=CCC + [H] | 109.6 |
| C-H | C=CCOCC=[C]CC + [H] | 108.0 |
| C-H | C=CCOCC=C[CH]C + [H] | 84.9 |
| C-H | [CH2]CC=CCOCC=C + [H] | 101.4 |